**Proton affinities (calculated, gas phase, 298.15 K, ±0.5 kcal/mol)**

**C1CC1C1CCN(C2CC2)C1**

ion formed	atom	proton affinity (kcal/mol)
C1CC1C1CC[NH+](C2CC2)C1	N	231.8

**C1CCN(C2CC2)C1**

ion formed	atom	proton affinity (kcal/mol)
C1CC[NH+](C2CC2)C1	N	229.9

**C=CC1CCN(Br)C1**

ion formed	atom	proton affinity (kcal/mol)
C=CC1CC[NH+](Br)C1	N	216.3